Calculated conformers (isolated molecules, atoms numbered as in the SMILES, hydrogens last, ±0.004 eV)

C=C(CCO)[C@@H]1CO1

| conformer | shape | ΔE (eV) |
| --- | --- | --- |
| 1 | C1-C2-C3-C4 129°; C2-C3-C4-O5 -55°; C3-C4-O5-H15 76°; C1-C2-C6-C7 -34°; hydrogen bond O5-H···O8 2.12 Å | 0.000 |
| 2 | C1-C2-C3-C4 -101°; C2-C3-C4-O5 63°; C3-C4-O5-H15 -47°; C1-C2-C6-C7 72° | 0.009 |
| 3 | C1-C2-C3-C4 96°; C2-C3-C4-O5 73°; C3-C4-O5-H15 -58°; C1-C2-C6-C7 -40°; hydrogen bond O5-H···O8 1.92 Å | 0.024 |
| 4 | C1-C2-C3-C4 17°; C2-C3-C4-O5 65°; C3-C4-O5-H15 -54°; C1-C2-C6-C7 73° | 0.054 |
| 5 | C1-C2-C3-C4 -111°; C2-C3-C4-O5 -175°; C3-C4-O5-H15 -63°; C1-C2-C6-C7 70° | 0.074 |

CP(C)/C=N/C[SiH3]

| conformer | shape | ΔE (eV) |
| --- | --- | --- |
| 1 | C1-P2-C4-N5 23°; C4-N5-C6-Si7 110° | 0.000 |
| 2 | C1-P2-C4-N5 121°; C4-N5-C6-Si7 -112° | 0.002 |
| 3 | C1-P2-C4-N5 110°; C4-N5-C6-Si7 -111° | 0.091 |

CP(C)/C=N\C[SiH3]

| conformer | shape | ΔE (eV) |
| --- | --- | --- |
| 1 | C1-P2-C4-N5 -80°; C4-N5-C6-Si7 113° | 0.000 |
| 2 | C1-P2-C4-N5 177°; C4-N5-C6-Si7 -112° | 0.000 |
| 3 | C1-P2-C4-N5 97°; C4-N5-C6-Si7 -110° | 0.006 |
| 4 | C1-P2-C4-N5 178°; C4-N5-C6-Si7 -107° | 0.023 |
| 5 | C1-P2-C4-N5 174°; C4-N5-C6-Si7 -101° | 0.023 |

O=C[C@@H](O)[C@@H](O)Cc1ccc(Cl)cc1

| conformer | shape | ΔE (eV) |
| --- | --- | --- |
| 1 | O1-C2-C3-O4 3°; C2-C3-O4-H17 -4°; C2-C3-C5-O6 62°; C3-C5-O6-H19 78°; C3-C5-C7-C8 -64°; hydrogen bond O4-H···O1 2.01 Å | 0.000 |
| 2 | O1-C2-C3-O4 0°; C2-C3-O4-H17 -1°; C2-C3-C5-O6 58°; C3-C5-O6-H19 174°; C3-C5-C7-C8 -180°; hydrogen bond O4-H···O1 2.01 Å | 0.016 |
| 3 | O1-C2-C3-O4 4°; C2-C3-O4-H17 -8°; C2-C3-C5-O6 -61°; C3-C5-O6-H19 -51°; C3-C5-C7-C8 57°; hydrogen bond O4-H···O1 2.02 Å | 0.056 |
| 4 | O1-C2-C3-O4 8°; C2-C3-O4-H17 -8°; C2-C3-C5-O6 174°; C3-C5-O6-H19 52°; C3-C5-C7-C8 68°; hydrogen bond O4-H···O1 2.04 Å | 0.056 |
| 5 | O1-C2-C3-O4 2°; C2-C3-O4-H17 -8°; C2-C3-C5-O6 -49°; C3-C5-O6-H19 -55°; C3-C5-C7-C8 -58°; hydrogen bond O4-H···O1 1.97 Å | 0.075 |

O=C[C@@H](O)[C@H](O)Cc1ccc(Cl)cc1

| conformer | shape | ΔE (eV) |
| --- | --- | --- |
| 1 | O1-C2-C3-O4 6°; C2-C3-O4-H17 -9°; C2-C3-C5-O6 -58°; C3-C5-O6-H19 -54°; C3-C5-C7-C8 -62°; hydrogen bond O4-H···O1 2.03 Å | 0.000 |
| 2 | O1-C2-C3-O4 2°; C2-C3-O4-H17 -4°; C2-C3-C5-O6 64°; C3-C5-O6-H19 180°; C3-C5-C7-C8 -177°; hydrogen bond O4-H···O1 2.03 Å | 0.067 |
| 3 | O1-C2-C3-O4 6°; C2-C3-O4-H17 -9°; C2-C3-C5-O6 -60°; C3-C5-O6-H19 -51°; C3-C5-C7-C8 -176°; hydrogen bond O4-H···O1 2.03 Å | 0.074 |
| 4 | O1-C2-C3-O4 -8°; C2-C3-O4-H17 8°; C2-C3-C5-O6 -162°; C3-C5-O6-H19 41°; C3-C5-C7-C8 -64°; hydrogen bond O4-H···O1 1.97 Å; hydrogen bond O6-H···O4 2.04 Å | 0.091 |
| 5 | O1-C2-C3-O4 5°; C2-C3-O4-H17 -7°; C2-C3-C5-O6 -70°; C3-C5-O6-H19 -49°; C3-C5-C7-C8 63°; hydrogen bond O4-H···O1 2.02 Å; hydrogen bond O6-H···O4 2.24 Å | 0.116 |

CC[P@@]([C@@H](C)C(=O)O)n1nnc(N)n1

| conformer | shape | ΔE (eV) |
| --- | --- | --- |
| 1 | C1-C2-P3-C4 -164°; C2-P3-C4-C5 164°; P3-C4-C6-O7 1°; C4-C6-O8-H24 180°; C2-P3-N9-N10 130° | 0.000 |
| 2 | C1-C2-P3-C4 -176°; C2-P3-C4-C5 -74°; P3-C4-C6-O7 -88°; C4-C6-O8-H24 -174°; C2-P3-N9-N10 -17° | 0.010 |
| 3 | C1-C2-P3-C4 77°; C2-P3-C4-C5 -108°; P3-C4-C6-O7 -106°; C4-C6-O8-H24 -8°; C2-P3-N9-N10 108°; hydrogen bond O8-H···N14 1.81 Å | 0.015 |
| 4 | C1-C2-P3-C4 -170°; C2-P3-C4-C5 160°; P3-C4-C6-O7 80°; C4-C6-O8-H24 178°; C2-P3-N9-N10 138° | 0.023 |
| 5 | C1-C2-P3-C4 -165°; C2-P3-C4-C5 164°; P3-C4-C6-O7 1°; C4-C6-O8-H24 180°; C2-P3-N9-N10 -48° | 0.033 |